Electron affinities of radicals, computed (gas phase, 298.15 K, from a machine-learned potential, ±0.5 kcal/mol)

radical            anion               electron affinity (kcal/mol)
COC(C[S])Cc1ccns1  COC(C[S-])Cc1ccns1  58.3